## Conformers of C#CCCC#CCC#N, calculated (gas phase, atoms numbered as in the SMILES, hydrogens last, ±0.4 kJ/mol)

| conformer | shape | relative energy (kJ/mol) |
| --- | --- | --- |
| 1 | C2-C3-C4-C5 180° | 0.00 |
| 2 | C2-C3-C4-C5 64° | 2.05 |
| 3 | C2-C3-C4-C5 63° | 2.46 |